## Bond dissociation enthalpy by substituent, computed (gas phase, 298.15 K, ±0.6 kcal/mol)

substituent: molecule, product, bond dissociation enthalpy (kcal/mol)
silyl: O=CCC([SiH3])CC1CC1, O=C[CH]C([SiH3])CC1CC1 + [H], 86.8
H: O=CCCCC1CC1, O=C[CH]CCC1CC1 + [H], 90.5
cyclopropyl: O=CCC(CC1CC1)C1CC1, O=C[CH]C(CC1CC1)C1CC1 + [H], 90.6
2-thienyl: O=CCC(CC1CC1)c1cccs1, O=C[CH]C(CC1CC1)c1cccs1 + [H], 90.6
vinyl: C=CC(CC=O)CC1CC1, C=CC([CH]C=O)CC1CC1 + [H], 90.9
benzyl: O=CCC(Cc1ccccc1)CC1CC1, O=C[CH]C(Cc1ccccc1)CC1CC1 + [H], 91.1
amino: NC(CC=O)CC1CC1, NC([CH]C=O)CC1CC1 + [H], 91.6
difluoromethyl: O=CCC(CC1CC1)C(F)F, O=C[CH]C(CC1CC1)C(F)F + [H], 91.9

substituent: molecule | product | bond dissociation enthalpy (kcal/mol)
dimethylphosphino: CP(C)c1ccc(-c2cccs2)cc1 | CP(C)c1c[c]c(-c2cccs2)cc1 + [H] | 112.1
H: (2-thienyl)benzene, c1ccc(-c2cccs2)cc1 | [c]1ccccc1-c1cccs1 + [H] | 112.3
4-aminophenyl: Nc1ccc(-c2ccc(-c3cccs3)cc2)cc1 | Nc1ccc(-c2c[c]c(-c3cccs3)cc2)cc1 + [H] | 112.4
methylthio: CSc1ccc(-c2cccs2)cc1 | CSc1c[c]c(-c2cccs2)cc1 + [H] | 112.5
cyano: 2-(4-cyanophenyl)thiophene, N#Cc1ccc(-c2cccs2)cc1 | N#Cc1c[c]c(-c2cccs2)cc1 + [H] | 112.9
fluoro: 2-(4-fluorophenyl)thiophene, Fc1ccc(-c2cccs2)cc1 | Fc1c[c]c(-c2cccs2)cc1 + [H] | 113.0

substituent: molecule, product, bond dissociation enthalpy (kcal/mol)
amino: CSc1ccc(N)[nH]1, CSc1[c]cc(N)[nH]1 + [H], 119.3
isopropyl: CSc1ccc(C(C)C)[nH]1, CSc1[c]cc(C(C)C)[nH]1 + [H], 119.5
aminomethyl: CSc1ccc(CN)[nH]1, CSc1[c]cc(CN)[nH]1 + [H], 119.5
H: CSc1ccc[nH]1, CSc1[c]cc[nH]1 + [H], 119.5
ethynyl: C#Cc1ccc(SC)[nH]1, C#Cc1c[c]c(SC)[nH]1 + [H], 119.7
acetamido: CSc1ccc(NC(C)=O)[nH]1, CSc1[c]cc(NC(C)=O)[nH]1 + [H], 119.9
vinyl: C=Cc1ccc(SC)[nH]1, C=Cc1c[c]c(SC)[nH]1 + [H], 119.9
carboxy: CSc1ccc(C(=O)O)[nH]1, CSc1[c]cc(C(=O)O)[nH]1 + [H], 120.1